Isomers (computed, gas phase, 298.15 K)

**C7H12N2O2 (±0.009 eV)**

| isomer | enthalpy above the lowest of these (eV) |
| --- | --- |
| O=[N+]([O-])[C@@]12CCCCN[C@H]1C2 | 0.711 |
| O=[N+]([O-])[C@@]12CCCCN[C@@H]1C2 | 0.000 |

**C13H8F3N5O (±0.014 eV)**

| isomer | enthalpy above the lowest of these (eV) |
| --- | --- |
| FC(F)(F)Oc1nccnc1/N=C\c1cncc2c[nH]cc12 | 0.323 |
| FC(F)(F)Oc1nccnc1/N=C/c1cncc2c[nH]cc12 | 0.000 |

**C6H9ClN4O2 (±0.02 eV)**

| isomer | enthalpy above the lowest of these (eV) |
| --- | --- |
| CN[C@@H](NO)Oc1cnnc(Cl)c1 | 0.999 |
| CN(C)CC(=O)Nc1onnc1Cl | 0.000 |

**C8H13F3OS (±0.01 eV)**

| isomer | enthalpy above the lowest of these (eV) |
| --- | --- |
| CO[C@@H]1C[C@@H](F)[C@@H](F)C[C@@]1(F)SC | 0.047 |
| CO[C@@H]1C[C@H](F)[C@@H](F)C[C@]1(F)SC | 0.034 |
| CO[C@@H]1C[C@@H](F)[C@@H](F)C[C@]1(F)SC | 0.008 |
| CO[C@@H]1C[C@@H](F)[C@H](F)C[C@]1(F)SC | 0.000 |